**Geometry, computed (isolated molecules, Å, at the energy minimum)**

40
C10H24N4O2
H 2.3513 0.8462 -1.8823
N 1.5736 0.8447 0.7072
C -1.6474 -2.9803 0.4833
O 0.4743 0.1893 -1.3127
C 2.4074 -0.3516 0.7653
N -1.5346 2.5836 -1.9361
H 1.6819 1.1860 -4.2355
H -1.3448 1.6357 1.9911
H -1.4267 3.5502 -1.6534
O -0.3776 -0.4124 0.6582
H -1.2121 3.2819 1.3377
H -0.0038 0.8421 -3.8193
C -1.6669 1.7466 -0.7445
C 0.3279 -1.6718 0.7538
H 1.4382 -1.1158 2.5097
H 0.2247 2.4500 1.9410
H -2.5079 2.0427 -0.1096
H 2.0524 1.6181 0.2662
C 1.6325 -1.4410 1.4886
C 1.0310 0.6227 -3.5674
H 2.2009 -2.3703 1.5122
H -1.2771 -3.2332 -0.5087
C -0.7127 2.3174 1.4127
H 3.3185 -0.1040 1.3072
H -2.3850 2.5312 -2.4844
H -1.5784 -3.1547 3.0641
H 0.5429 -2.0059 -0.2639
H -1.8413 0.7242 -1.0734
H 1.0476 2.0586 -1.9699
H -2.3623 -2.1546 0.3869
H -0.1679 -2.1480 3.3599
H 1.2169 -0.4398 -3.7171
H -2.1686 -3.8459 0.8890
N -0.4542 1.8262 0.0616
H 2.6934 -0.7117 -0.2317
C 0.3253 0.6177 0.0253
C 1.2977 1.0105 -2.1344
N -0.5258 -2.6496 1.3503
H -1.6414 -1.4223 2.6894
C -1.0023 -2.3127 2.6838
SMILES: CCO[C@]1(N(C)CN)NCC[C@@H](N(C)C)O1

19
C6H9N3O
N 0.1379 0.1910 0.3743
C 0.0302 1.1247 -1.8575
O -1.8936 0.7790 -0.4725
C -0.3748 -0.3939 1.6005
N -0.9806 3.3647 -2.7844
H -0.1801 0.3318 -2.5767
C 0.1544 -2.7188 2.3278
H 0.2776 -0.1133 2.4265
H 1.9272 1.2033 -2.6035
H 0.0473 -3.7898 2.2396
C -0.6858 0.6891 -0.5658
C -0.5925 2.3593 -2.3658
C -0.4821 -1.8852 1.5080
H -1.3557 0.0494 1.7650
H -1.1215 -2.2684 0.7213
H 1.7175 2.1098 -1.2705
H 1.1062 0.0865 0.1171
H 0.7940 -2.3458 3.1173
N 1.4742 1.2266 -1.7007
SMILES: C=CCNC(=O)[C@H](N)C#N

16
C6H5ClN2O2
C -1.2324 0.0596 1.4995
N -0.0208 -0.9842 -1.1148
H 2.5164 1.8444 -1.3325
O -0.0915 -0.6071 1.1348
C 0.4073 -0.2584 -0.0963
C 1.7948 1.0400 -1.2914
C 0.4924 -0.6672 -2.3021
C -1.6863 -0.3936 2.8488
Cl 2.0671 0.7717 -3.9744
O -1.7507 0.8791 0.7993
H -1.8830 -1.4631 2.8239
H -0.8953 -0.2180 3.5747
H 0.1626 -1.2398 -3.1581
C 1.4152 0.3591 -2.4384
H -2.5820 0.1486 3.1274
N 1.2861 0.7291 -0.1005
SMILES: CC(=O)Oc1ncc(Cl)cn1

36
C14H22
H 4.4569 -0.7660 -1.0322
H 2.7337 2.8749 -2.4817
H -0.7666 1.7716 0.3288
C -0.8129 -0.3734 0.1715
C -0.5209 0.9120 0.9527
H -0.1998 -0.3552 -0.7384
C 2.8518 0.0489 0.1346
H -0.5323 -2.5016 0.3283
H -1.9422 0.7214 -2.0964
H 2.8925 -0.7428 0.8721
H -1.9680 -1.9105 -1.8173
H 1.1706 2.8901 -0.5809
H 0.6727 -1.5720 1.1588
C 3.7370 0.0352 -0.9397
H -2.2189 -1.9128 2.1154
H -2.5168 1.7142 -0.7562
H 1.1938 0.2886 2.1290
H 4.3834 1.0420 -2.7229
H -2.5706 -2.5819 -0.3010
H -3.6326 0.6530 -1.5997
C -1.1440 -1.8242 2.2732
H -0.9794 -0.9936 2.9596
H 1.0113 2.0200 1.9599
C 3.6967 1.0490 -1.8884
C -2.6101 0.7407 -1.2323
H -2.9188 -0.3108 0.6013
H -3.6565 -1.6919 -1.3597
C -2.2838 -0.4131 -0.2855
C 1.8877 2.0846 -0.6789
C 2.7687 2.0775 -1.7525
H -1.1813 0.9676 1.8225
C -2.6378 -1.7288 -0.9735
C 0.9299 1.0740 1.4197
C 1.9135 1.0684 0.2790
H -0.8082 -2.7326 2.7718
C -0.3987 -1.6227 0.9591
SMILES: CC[C@H](CCc1ccccc1)C(C)C

26
C11H11F3O
C 0.6784 -1.9928 -0.3806
H -0.2076 -2.2984 0.1683
C -0.0574 2.7853 0.4567
H -0.3971 -3.8995 -2.0274
H 2.3549 -2.6913 -1.4976
O 0.3819 -2.4472 -3.2861
C 1.0327 -0.7021 -0.4012
H 1.0887 -4.2872 -2.8982
C -0.9717 2.5583 1.4781
C 1.3889 -3.0593 -1.1507
H 0.1369 3.7925 0.1178
F -0.8902 4.2439 3.1183
C -1.2227 1.2616 1.9166
H -1.9270 1.0912 2.7174
H 0.0239 -1.6965 -2.8044
H 1.5660 -3.9296 -0.5145
F -1.8923 4.7116 1.2748
C 0.5670 -3.4997 -2.3589
H 1.3012 1.8857 -0.9304
F -2.8121 3.3760 2.6952
C -1.6457 3.7214 2.1402
C 0.3404 0.3989 0.2806
H -0.7627 -0.8086 1.6809
H 1.9014 -0.4172 -0.9869
C -0.5699 0.1927 1.3225
C 0.5942 1.7104 -0.1305
SMILES: OCC/C=C/c1ccc(C(F)(F)F)cc1

26
C11H11F3O
C -1.5757 -2.6174 1.9468
H -2.5240 -2.9802 1.5570
H -1.2520 -3.3024 2.7364
C -0.3998 0.5769 0.0651
F -0.8313 2.7032 -3.6821
F -1.1219 4.0873 -2.0640
H 2.3725 -0.7495 1.4795
C -0.5312 -2.5781 0.8348
H -0.4000 -3.5976 0.4627
C -0.2384 3.2386 -2.6038
C 1.8813 0.7826 -0.6673
C 0.9307 0.1484 0.1386
C 0.1886 2.1837 -1.6290
C 1.5175 1.7858 -1.5543
H 1.3065 -2.7414 2.0201
O -1.8424 -1.3318 2.4832
H -1.1445 0.1417 0.7160
H -0.8965 -1.9694 0.0101
H -1.0221 -0.9976 2.8561
F 0.7919 3.9650 -3.0475
C 0.7837 -2.0750 1.3410
H 2.9174 0.4783 -0.6022
C 1.3907 -0.9154 1.0498
H -1.7950 1.9174 -0.8563
C -0.7673 1.5855 -0.8146
H 2.2614 2.2612 -2.1759
SMILES: OCC/C=C\c1ccc(C(F)(F)F)cc1